Distorted molecules, calculated positions (Å) and forces (eV/Å, ±0.009). Atoms in the order of the SMILES, hydrogens last

# COc1ccc([C@H]2O[C@@H]2C(C)(C)C)cc1

Energy above the relaxed shape: 1.989 eV

Positions:
C1 2.846 -4.590 -1.970
O2 3.074 -3.227 -2.130
C3 2.360 -2.503 -1.393
C4 1.479 -2.901 -0.386
C5 0.691 -1.962 0.326
C6 0.901 -0.552 0.130
C7 0.027 0.350 0.923
O8 0.636 1.752 1.007
C9 -0.611 1.540 0.332
C10 -1.853 2.154 0.856
C11 -1.988 2.002 2.288
C12 -2.974 1.756 0.003
C13 -1.617 3.725 0.536
C14 1.748 -0.232 -0.914
C15 2.419 -1.136 -1.642
H16 3.155 -4.892 -0.970
H17 1.781 -4.989 -2.151
H18 3.559 -5.129 -2.708
H19 1.339 -3.924 -0.192
H20 -0.004 -2.358 1.087
H21 -0.322 0.002 1.824
H22 -0.450 1.621 -0.722
H23 -2.263 0.964 2.566
H24 -1.131 2.313 2.912
H25 -2.848 2.583 2.705
H26 -3.927 2.153 0.337
H27 -3.130 0.584 0.194
H28 -2.844 1.924 -1.058
H29 -2.594 4.259 0.881
H30 -0.824 4.161 1.067
H31 -1.476 3.963 -0.473
H32 1.910 0.956 -1.067
H33 3.208 -0.756 -2.290

Forces:
C1 0.946 -2.960 -1.435
O2 2.063 -3.144 -2.761
C3 -3.335 3.869 2.864
C4 -0.695 0.964 0.043
C5 1.140 0.633 -0.089
C6 -1.986 -3.082 0.566
C7 2.346 2.377 -2.469
O8 -1.203 -1.066 0.499
C9 1.357 -1.124 0.078
C10 2.302 4.084 -1.991
C11 -1.662 -0.503 3.254
C12 -1.929 -3.960 0.683
C13 -3.416 -0.584 2.013
C14 -0.478 5.099 0.909
C15 1.970 0.065 -0.801
H16 -0.105 -0.114 0.091
H17 1.398 1.136 0.108
H18 -1.317 0.940 1.172
H19 -0.217 -1.056 0.340
H20 0.419 0.434 -0.456
H21 -0.652 -0.739 1.926
H22 -0.304 0.101 -0.762
H23 0.350 0.285 -0.137
H24 -0.128 -0.246 -0.740
H25 0.516 -0.191 -0.561
H26 -0.040 0.446 -0.042
H27 0.266 2.121 -0.783
H28 0.162 0.062 -0.061
H29 1.619 -0.739 -0.608
H30 1.152 0.274 0.974
H31 0.090 -0.094 -1.681
H32 -0.229 -2.973 0.139
H33 -0.399 -0.316 -0.285

# COC(=O)/C=C/OCCC(C)=O

Energy above the relaxed shape: 1.150 eV

Positions:
C1 -1.254 -1.255 4.961
O2 -1.022 -0.657 3.654
C3 -0.486 -1.499 2.810
O4 -0.157 -2.701 3.040
C5 -0.257 -0.790 1.487
C6 0.217 -1.512 0.545
O7 0.529 -1.143 -0.724
C8 0.283 0.251 -1.044
C9 0.668 0.433 -2.497
C10 0.424 1.936 -2.894
C11 0.775 2.291 -4.228
O12 0.042 2.780 -2.081
H13 -1.667 -0.401 5.628
H14 -1.928 -2.105 4.876
H15 -0.299 -1.580 5.412
H16 -0.573 0.147 1.488
H17 0.453 -2.624 0.646
H18 -0.827 0.508 -0.885
H19 0.793 0.893 -0.329
H20 1.694 0.139 -2.614
H21 0.023 -0.188 -3.151
H22 0.637 3.340 -4.473
H23 0.143 1.695 -5.001
H24 1.805 2.062 -4.581

Forces:
C1 -0.032 1.681 1.315
O2 -0.533 -0.336 1.758
C3 1.950 -3.122 -1.845
O4 -1.268 3.655 -0.234
C5 -0.618 -2.877 4.281
C6 2.109 -3.636 -3.753
O7 -0.372 0.855 0.221
C8 -1.945 -0.519 0.372
C9 -1.475 1.314 0.444
C10 0.406 -0.449 2.970
C11 0.043 -0.197 -4.721
O12 0.202 -1.316 -0.810
H13 0.474 -1.564 -1.339
H14 0.011 0.223 0.033
H15 -0.444 0.064 -0.436
H16 -1.019 4.000 -0.431
H17 -0.415 1.814 0.274
H18 1.430 -0.574 -0.313
H19 0.450 0.029 -0.242
H20 0.525 0.044 -0.418
H21 0.458 0.184 0.371
H22 -0.255 0.086 0.350
H23 0.788 0.836 1.328
H24 -0.469 -0.194 0.827